Enthalpies of homolysis, calculated (isolated molecules, 298.15 K, ±0.019 eV):

CC(=O)OCC(C)Br

| bond | radicals formed | enthalpy of homolysis (eV) |
| --- | --- | --- |
| C-Br | C[CH]COC(C)=O + [Br] | 3.077 |
| C-O | CC([O])=O + [CH2]C(C)Br | 3.745 |
| C-C | [CH2]OC(C)=O + C[CH]Br | 3.832 |
| C-C | CC(=O)OC[CH]Br + [CH3] | 3.906 |
| C-C | [CH3] + CC(Br)CO[C]=O | 4.107 |
| C-H | CC(=O)O[CH]C(C)Br + [H] | 4.133 |
| C-H | C[C](Br)COC(C)=O + [H] | 4.220 |
| C-H | [CH2]C(=O)OCC(C)Br + [H] | 4.272 |
| C-O | C[C]=O + CC(Br)C[O] | 4.307 |
| C-H | [CH2]C(Br)COC(C)=O + [H] | 4.336 |

CC(Br)B(O)O

| bond | radicals formed | enthalpy of homolysis (eV) |
| --- | --- | --- |
| C-Br | C[CH]B(O)O + [Br] | 2.863 |
| C-C | [CH3] + OB(O)[CH]Br | 3.591 |
| C-H | C[C](Br)B(O)O + [H] | 3.895 |
| C-H | [CH2]C(Br)B(O)O + [H] | 4.316 |
| C-B | C[CH]Br + O[B]O | 4.428 |
| O-H | CC(Br)B([O])O + [H] | 5.032 |
| B-O | CC(Br)[B]O + [OH] | 6.432 |

CC(Br)Br

| bond | radicals formed | enthalpy of homolysis (eV) |
| --- | --- | --- |
| C-Br | C[CH]Br + [Br] | 2.854 |
| C-C | [CH3] + Br[CH]Br | 3.870 |
| C-H | C[C](Br)Br + [H] | 4.167 |
| C-H | [CH2]C(Br)Br + [H] | 4.380 |

CC(Br)C(C)(C)C

| bond | radicals formed | enthalpy of homolysis (eV) |
| --- | --- | --- |
| C-Br | C[CH]C(C)(C)C + [Br] | 3.083 |
| C-C | C[C](C)C(C)Br + [CH3] | 3.553 |
| C-C | C[CH]Br + C[C](C)C | 3.688 |
| C-C | [CH3] + CC(C)(C)[CH]Br | 3.824 |
| C-H | C[C](Br)C(C)(C)C + [H] | 4.213 |
| C-H | [CH2]C(Br)C(C)(C)C + [H] | 4.289 |
| C-H | [CH2]C(C)(C)C(C)Br + [H] | 4.409 |